Computed electron affinities of radicals (isolated molecules, 298.15 K, machine-learned potential, ±0.5 kcal/mol)

radical,anion,electron affinity (kcal/mol)
[C]#CCC(C)=CCN,[C-]#CCC(C)=CCN,72.2
C#CCC(C)=CC[NH],C#CCC(C)=CC[NH-],22.7